Proton affinities of Cc1nncnc1F, calculated (isolated molecules, 298.15 K, ±0.5 kcal/mol):

{"ion_formed": "Cc1n[nH+]cnc1F", "atom": "N", "proton_affinity_kcal_per_mol": 208.2}
{"ion_formed": "Cc1[nH+]ncnc1F", "atom": "N", "proton_affinity_kcal_per_mol": 204.9}
{"ion_formed": "Cc1nnc[nH+]c1F", "atom": "N", "proton_affinity_kcal_per_mol": 191.0}